# Proton affinities, computed (isolated molecules, 298.15 K, ±0.5 kcal/mol)

## Cc1nnc(C(C)C)o1

{"ion_formed": "Cc1n[nH+]c(C(C)C)o1", "atom": "N", "proton_affinity_kcal_per_mol": 218.6}
{"ion_formed": "Cc1[nH+]nc(C(C)C)o1", "atom": "N", "proton_affinity_kcal_per_mol": 217.2}

## C=CCCC(=O)OC=C

{"ion_formed": "C=CCCC(=[OH+])OC=C", "atom": "O", "proton_affinity_kcal_per_mol": 202.9}

## N#CCC=CCCN

{"ion_formed": "N#CCC=CCC[NH3+]", "atom": "N", "proton_affinity_kcal_per_mol": 225.4}
{"ion_formed": "[NH+]#CCC=CCCN", "atom": "N", "proton_affinity_kcal_per_mol": 196.1}

## CC(=C=O)CN

{"ion_formed": "CC(=C=O)C[NH3+]", "atom": "N", "proton_affinity_kcal_per_mol": 216.0}

## FC(F)c1ncccn1

{"ion_formed": "FC(F)c1nccc[nH+]1", "atom": "N", "proton_affinity_kcal_per_mol": 208.6}